## Geometry of C[Si](C)(C)[C@@H](CN)N=O, C5H14N2OSi, computed (isolated molecules, Å, at the energy minimum)

Rotational constants (GHz): 1.845, 0.958, 0.816

23
C[Si](C)(C)[C@@H](CN)N=O
C -0.40 1.51 -1.46
Si -0.37 -0.25 -0.87
C -1.94 -1.13 -1.31
C 1.11 -1.16 -1.57
C -0.17 -0.25 1.04
C 1.14 0.34 1.52
N 1.27 0.20 2.97
N -1.37 0.40 1.54
O -1.20 1.51 2.01
H -1.20 2.08 -0.97
H -0.58 1.55 -2.54
H 0.54 2.02 -1.26
H -2.07 -1.17 -2.39
H -2.81 -0.62 -0.88
H -1.94 -2.16 -0.94
H 1.19 -2.16 -1.16
H 1.01 -1.24 -2.65
H 2.04 -0.63 -1.36
H -0.27 -1.30 1.34
H 1.96 -0.21 1.06
H 1.22 1.38 1.18
H 2.20 0.47 3.27
H 0.63 0.84 3.43